**Reaction thermochemistry, computed (gas phase, 298.15 K, ±3 kJ/mol)**

reaction: type | reaction enthalpy (kJ/mol) | Gibbs energy of reaction (kJ/mol)
CCN + O=C(CO)OC[N+](=O)[O-] = NCC(O)C(=O)OC[N+](=O)[O-] + C: reverse of the exchange of groups with methane | -36.9 | -22.5
CC(=O)OC[N+](=O)[O-] + NCCO = NCC(O)C(=O)OC[N+](=O)[O-] + C: reverse of the exchange of groups with methane | -19.9 | -5.7
NCC(O)(Cl)C(=O)OC[N+](=O)[O-] + Cl = NCC(O)C(=O)OC[N+](=O)[O-] + ClCl: reverse of the chlorination of a saturated carbon | 126.0 | 124.1
NCC(O)C(=O)O + O=[N+]([O-])CO = NCC(O)C(=O)OC[N+](=O)[O-] + O: reverse of the hydrolysis of the C(=O)-O bond | 5.6 | 11.9
CCBr + CCCOC = COCCCCBr + C: reverse of the exchange of groups with methane | -14.1 | -3.4
C=CCCOC + Br = COCCCCBr: reverse of the loss of hydrogen bromide | -74.0 | -27.1
COCCCCCl + Br = COCCCCBr + Cl: reverse of the exchange of bromine for chlorine | -9.3 | -8.9
COCCCC(Cl)Br + Cl = COCCCCBr + ClCl: reverse of the chlorination of a saturated carbon | 111.6 | 109.2